## Computed bonds broken and formed (gas phase, 298.15 K, bond dissociation enthalpies in kJ/mol, from a machine-learned potential, ±2 kJ/mol)

C#Cc1ccc(Cl)o1 + ClCl -> Clc1ccc(Cl)o1 + C#CCl
Broken: C-C in C#Cc1ccc(Cl)o1 615.2, Cl-Cl in ClCl 242.0
Formed: C-Cl in Clc1ccc(Cl)o1 422.9, C-Cl in C#CCl 458.6
ΔH = 857.2 - 881.5 = -24.3 kJ/mol